# Geometry (calculated, isolated molecules, Å, at the energy minimum)

16
C6H5F3N2
H -1.4662 0.1550 2.6389
H 0.7337 1.3135 2.2391
C -0.9568 0.0862 1.6872
H 2.8358 0.4407 -0.4654
C 0.2526 0.7259 1.4738
N -1.5589 -0.6438 0.7427
H 1.9671 1.8900 -1.0064
C 0.8217 0.5746 0.2155
H -2.5283 -1.9562 -1.1346
N 0.2412 -0.1489 -0.7402
C 2.1230 1.2093 -0.1709
C -0.9164 -0.7159 -0.4184
C -1.5903 -1.5376 -1.4901
F -0.7756 -2.5451 -1.8810
F -1.8322 -0.7684 -2.5773
F 2.6494 1.9207 0.8871
SMILES: FCc1ccnc(C(F)F)n1